# Computed geometry (isolated molecules, Å, at the energy minimum)

## CC(C)C/C(O)=C\C(C)(C)C, C10H20O

Rotational constants (GHz): 1.639, 0.622, 0.562

31
CC(C)C/C(O)=C\C(C)(C)C
C -2.3333 0.3437 2.4294
H 2.7692 0.7870 -1.3005
H -1.9533 -2.0212 1.2539
H 1.7040 -1.9040 -0.3367
H -1.6652 0.1842 3.2769
H -0.3871 -1.5095 1.8988
C -0.4522 1.1014 1.0464
H 3.3969 -1.4146 -0.3858
H -2.9881 1.3443 -0.0074
C 2.0549 -0.0350 -1.3706
H -0.6347 -1.6132 0.1586
C 2.3768 -1.0460 -0.2784
H -2.1403 0.1702 -1.0097
C 2.1788 -0.6713 -2.7483
O 1.4235 2.2713 0.2017
H 1.4647 -1.4901 -2.8596
C -1.5988 0.1066 1.1071
C 0.6499 0.5557 -1.1986
H -3.1755 -0.3420 2.5266
H -2.7160 1.3637 2.4831
H -0.0895 -0.2374 -1.2865
H 1.9845 0.0528 -3.5397
H -3.4355 -0.3651 0.0614
C -2.5967 0.3273 -0.0338
H -0.3855 1.7723 1.9010
H 0.4670 1.2621 -2.0134
H 2.2757 -0.6074 0.7140
H 3.1779 -1.0795 -2.9009
H 1.2716 2.7505 1.0201
C -1.1101 -1.3450 1.0997
C 0.4665 1.2882 0.0910

## CC(C)C/C(O)=C\C(F)(F)F, C7H11F3O

Rotational constants (GHz): 1.668, 0.661, 0.582

22
CC(C)C/C(O)=C\C(F)(F)F
O 0.4443 -0.4991 2.3011
H 1.0396 -1.1231 2.7253
C -1.2705 2.3276 -0.3886
C -0.2091 1.4070 0.1980
H -0.8849 3.3399 -0.5050
F 0.6706 -1.7878 -1.7815
C 0.3177 -2.6158 -0.7823
H 0.7944 1.0200 -1.6772
H -1.7018 0.0607 0.9741
H -1.0777 -0.3992 -0.6056
H -1.5825 1.9734 -1.3729
C 0.1351 -0.9425 1.0555
F -0.9902 -2.8713 -0.9628
H 1.2995 -2.7022 1.1564
F 0.9690 -3.7682 -0.9858
H -2.1535 2.3724 0.2490
C -0.7952 -0.0008 0.3670
H 1.4501 2.3904 -0.7772
H 0.0646 1.7755 1.1885
C 1.0359 1.3873 -0.6786
C 0.6347 -2.0850 0.5690
H 1.8099 0.7406 -0.2663

## CC(C)C/C(O)=C\C(N)=O, C7H13NO2

Rotational constants (GHz): 1.958, 0.834, 0.671

23
CC(C)C/C(O)=C\C(N)=O
C 0.7529 0.2108 1.4999
H 2.0005 1.3591 2.8472
H 1.0975 2.3334 1.6871
H 0.2705 1.6254 3.0772
C 1.0457 1.4531 2.3302
O -0.3069 1.1217 -2.0249
H -1.4577 -1.9607 -1.6426
C -0.6210 0.3663 0.8304
H 1.8927 0.8194 -0.2308
H -1.7392 -1.0983 -3.7203
H -1.5471 -2.6537 0.4108
O -1.3213 -1.8707 0.9206
C -1.0330 -0.8481 0.0738
C -0.8172 0.0381 -2.2581
H -0.6040 1.2176 0.1559
C -1.1283 -1.0002 -1.2599
H 1.6775 -0.9227 -0.1111
N -1.1181 -0.3322 -3.5434
C 1.8510 -0.0163 0.4688
H 0.7097 -0.6540 2.1665
H -1.0504 0.3884 -4.2392
H -1.3746 0.5328 1.6039
H 2.8208 -0.1092 0.9579

## CC(C)C/C(O)=C/C1CC1, C9H16O

Rotational constants (GHz): 2.912, 0.622, 0.597

26
CC(C)C/C(O)=C/C1CC1
H -0.4469 0.5482 2.0337
O -1.4482 -0.0760 -1.0824
H 2.5860 0.2828 0.0631
C 1.2238 1.0594 -1.4259
C -1.8066 -2.3965 0.9895
H 2.8379 1.9237 -2.5860
H 0.7049 0.6741 -2.3062
H -2.0137 -0.7806 -0.7477
H 2.6296 2.6443 -0.9904
H -0.4144 2.3459 -0.8945
H 2.8226 -0.3929 -1.5503
C -0.9976 0.0572 1.2431
H 0.6414 1.9416 0.4581
H -2.2054 -2.5650 3.1669
H -2.9891 -0.6999 1.7583
C 0.1586 1.5367 -0.4335
C 2.0961 2.2329 -1.8499
C 2.0693 -0.0606 -0.8360
C -1.5126 -2.1651 2.4430
C -0.7913 0.4660 -0.0155
H -0.9614 -2.5564 0.3357
H 1.4579 -0.9196 -0.5616
H 1.4977 3.0324 -2.2872
H -0.4759 -2.1690 2.7442
C -1.9643 -1.0130 1.5946
H -2.6983 -2.9506 0.7370

## CC(C)C/C(O)=C\C1CC1, C9H16O

Rotational constants (GHz): 1.900, 0.788, 0.664

26
CC(C)C/C(O)=C\C1CC1
H 1.2072 -2.1461 3.1262
O -0.8417 2.1010 1.3926
H -0.5440 -1.9319 3.0685
C -0.5974 1.1910 0.3960
H -0.6905 -1.3664 -2.7491
H -0.2099 0.6368 -4.2010
H 0.3028 -2.6638 1.7042
H 0.5906 0.2278 2.6372
H 0.9958 0.3149 -2.0694
H -1.9933 -0.4181 -1.8957
C -0.3445 1.5571 -0.8663
H -0.6473 -0.9060 0.1029
C -0.6285 -0.2000 0.9327
C -0.0394 0.6224 -1.9797
H -1.5532 -0.3221 1.5022
C 0.3698 -1.8939 2.4757
H -1.5174 1.5627 -3.3320
H 2.7196 -0.6748 1.7302
C -0.7638 0.7902 -3.2878
C 0.5633 -0.5224 1.8433
H -0.7848 2.9849 1.0207
H 2.0303 0.5139 0.6200
H 1.8792 -1.2100 0.2738
C -1.0514 -0.4025 -2.4230
C 1.8757 -0.4650 1.0730
H -0.3274 2.6200 -1.0953